Proton affinities of O=C(NCCl)NCCO (calculated, gas phase, 298.15 K, ±2 kJ/mol):

ion formed         atom  proton affinity (kJ/mol)
OCCNC(=[OH+])NCCl  O     931